## Conformers (computed, gas phase, atoms numbered as in the SMILES, hydrogens last, machine-learned potential, ±0.1 kcal/mol)

### CCC(=O)CCC(=O)C1CC1

conformer	shape	relative energy (kcal/mol)
1	C1-C2-C3-O4 -4°; C2-C3-C5-C6 146°; C3-C5-C6-C7 -65°; C5-C6-C7-O8 -2°; C6-C7-C9-C10 152°	0.00
2	C1-C2-C3-O4 -1°; C2-C3-C5-C6 179°; C3-C5-C6-C7 180°; C5-C6-C7-O8 0°; C6-C7-C9-C10 -146°	1.31
3	C1-C2-C3-O4 -122°; C2-C3-C5-C6 149°; C3-C5-C6-C7 -65°; C5-C6-C7-O8 -4°; C6-C7-C9-C10 148°	1.32
4	C1-C2-C3-O4 9°; C2-C3-C5-C6 -171°; C3-C5-C6-C7 -175°; C5-C6-C7-O8 3°; C6-C7-C9-C10 -145°	1.36
5	C1-C2-C3-O4 87°; C2-C3-C5-C6 173°; C3-C5-C6-C7 -177°; C5-C6-C7-O8 2°; C6-C7-C9-C10 -145°	2.33

### N/C=C/[C@]1(Cl)c2nc(N)ccc2C[C@]1(Oc1cn[nH]n1)S(N)(=O)=O

conformer	shape	relative energy (kcal/mol)
1	H25-N1-C2-C3 -21°; C2-C3-C4-Cl5 -37°; N7-C8-N9-H29 -18°; C13-C14-O15-C16 -13°; C14-O15-C16-C17 -67°	0.00
2	H25-N1-C2-C3 155°; C2-C3-C4-Cl5 138°; N7-C8-N9-H29 155°; C13-C14-O15-C16 -15°; C14-O15-C16-C17 -74°	1.39
3	H25-N1-C2-C3 -152°; C2-C3-C4-Cl5 -32°; N7-C8-N9-H29 154°; C13-C14-O15-C16 162°; C14-O15-C16-C17 -112°; hydrogen bond N22-H···N20 2.03 Å	2.64
4	H25-N1-C2-C3 -22°; C2-C3-C4-Cl5 -54°; N7-C8-N9-H29 154°; C13-C14-O15-C16 -57°; C14-O15-C16-C17 -128°	2.97

### N/C=C/[C@]1(Cl)c2nc(N)ccc2C[C@@]1(Oc1cn[nH]n1)S(N)(=O)=O

conformer	shape	relative energy (kcal/mol)
1	H25-N1-C2-C3 -151°; C2-C3-C4-Cl5 -4°; N7-C8-N9-H29 -17°; C13-C14-O15-C16 58°; C14-O15-C16-C17 -75°; hydrogen bond N22-H···N20 2.22 Å	0.00
2	H25-N1-C2-C3 18°; C2-C3-C4-Cl5 136°; N7-C8-N9-H29 19°; C13-C14-O15-C16 22°; C14-O15-C16-C17 87°	0.34
3	H25-N1-C2-C3 -155°; C2-C3-C4-Cl5 -101°; N7-C8-N9-H29 -154°; C13-C14-O15-C16 -44°; C14-O15-C16-C17 -95°	0.57
4	H25-N1-C2-C3 20°; C2-C3-C4-Cl5 111°; N7-C8-N9-H29 -17°; C13-C14-O15-C16 -43°; C14-O15-C16-C17 -114°	1.64
5	H25-N1-C2-C3 151°; C2-C3-C4-Cl5 121°; N7-C8-N9-H29 -154°; C13-C14-O15-C16 168°; C14-O15-C16-C17 -112°	1.65

### N/C=C\[C@]1(Cl)c2nc(N)ccc2C[C@]1(Oc1cn[nH]n1)S(N)(=O)=O

conformer	shape	relative energy (kcal/mol)
1	H25-N1-C2-C3 154°; C2-C3-C4-Cl5 -55°; N7-C8-N9-H29 155°; C13-C14-O15-C16 -56°; C14-O15-C16-C17 75°; hydrogen bond N22-H···N20 2.23 Å	0.00
2	H25-N1-C2-C3 18°; C2-C3-C4-Cl5 -55°; N7-C8-N9-H29 155°; C13-C14-O15-C16 -14°; C14-O15-C16-C17 -63°	0.22
3	H25-N1-C2-C3 -20°; C2-C3-C4-Cl5 151°; N7-C8-N9-H29 -153°; C13-C14-O15-C16 164°; C14-O15-C16-C17 -122°; hydrogen bond N22-H···N20 2.02 Å	4.46
4	H25-N1-C2-C3 -159°; C2-C3-C4-Cl5 -63°; N7-C8-N9-H29 154°; C13-C14-O15-C16 -27°; C14-O15-C16-C17 -55°	5.02
5	H25-N1-C2-C3 -158°; C2-C3-C4-Cl5 -59°; N7-C8-N9-H29 18°; C13-C14-O15-C16 -58°; C14-O15-C16-C17 -113°	6.05

### N/C=C\[C@]1(Cl)c2nc(N)ccc2C[C@@]1(Oc1cn[nH]n1)S(N)(=O)=O

conformer	shape	relative energy (kcal/mol)
1	H25-N1-C2-C3 24°; C2-C3-C4-Cl5 -50°; N7-C8-N9-H29 -17°; C13-C14-O15-C16 53°; C14-O15-C16-C17 -83°; hydrogen bond N22-H···N20 2.23 Å	0.00
2	H25-N1-C2-C3 27°; C2-C3-C4-Cl5 62°; N7-C8-N9-H29 -156°; C13-C14-O15-C16 -42°; C14-O15-C16-C17 -92°; hydrogen bond N1-H···N7 2.06 Å	4.07
3	H25-N1-C2-C3 161°; C2-C3-C4-Cl5 -24°; N7-C8-N9-H29 155°; C13-C14-O15-C16 177°; C14-O15-C16-C17 158°; hydrogen bond N22-H···N20 2.01 Å	5.07
4	H25-N1-C2-C3 -169°; C2-C3-C4-Cl5 -57°; N7-C8-N9-H29 19°; C13-C14-O15-C16 -60°; C14-O15-C16-C17 -161°; hydrogen bond N1-H···O24 1.93 Å	6.19
5	H25-N1-C2-C3 -26°; C2-C3-C4-Cl5 -35°; N7-C8-N9-H29 -153°; C13-C14-O15-C16 -178°; C14-O15-C16-C17 121°; hydrogen bond N1-H···O23 2.01 Å; hydrogen bond N22-H···N20 2.17 Å	6.51

### COc1ccc([C@H](Cl)CCC(F)(F)F)cc1

conformer	shape	relative energy (kcal/mol)
1	C1-O2-C3-C4 1°; C5-C6-C7-Cl8 -117°; C6-C7-C9-C10 -175°; C7-C9-C10-C11 178°; C9-C10-C11-F12 -180°	0.00
2	C1-O2-C3-C4 2°; C5-C6-C7-Cl8 -117°; C6-C7-C9-C10 -60°; C7-C9-C10-C11 -179°; C9-C10-C11-F12 -60°	0.01
3	C1-O2-C3-C4 -180°; C5-C6-C7-Cl8 -118°; C6-C7-C9-C10 -175°; C7-C9-C10-C11 178°; C9-C10-C11-F12 61°	0.12
4	C1-O2-C3-C4 0°; C5-C6-C7-Cl8 64°; C6-C7-C9-C10 -60°; C7-C9-C10-C11 -177°; C9-C10-C11-F12 61°	0.13
5	C1-O2-C3-C4 179°; C5-C6-C7-Cl8 -154°; C6-C7-C9-C10 60°; C7-C9-C10-C11 -180°; C9-C10-C11-F12 -61°	0.35